## Conformers, calculated (gas phase, atoms numbered as in the SMILES, hydrogens last, ±0.4 kJ/mol)

### COC(=O)[C@]12CCCC[C@H]1CC[C@@H]2Oc1ccc(C(N)=O)cc1

| conformer | shape | relative energy (kJ/mol) |
| --- | --- | --- |
| 1 | C1-O2-C3-O4 3°; O2-C3-C5-C6 -61°; C12-C13-O14-C15 79°; C13-O14-C15-C16 177°; C17-C18-C19-N20 -16°; C3 on C5 axial; C13 on C5 equatorial; C11 on C10 axial | 0.0 |
| 2 | C1-O2-C3-O4 3°; O2-C3-C5-C6 -61°; C12-C13-O14-C15 80°; C13-O14-C15-C16 -4°; C17-C18-C19-N20 -19°; C3 on C5 axial; C13 on C5 equatorial; C11 on C10 axial | 0.6 |
| 3 | C1-O2-C3-O4 5°; O2-C3-C5-C6 -52°; C12-C13-O14-C15 156°; C13-O14-C15-C16 -33°; C17-C18-C19-N20 -162°; C3 on C5 axial; C13 on C5 equatorial; C11 on C10 axial | 4.6 |
| 4 | C1-O2-C3-O4 3°; O2-C3-C5-C6 -64°; C12-C13-O14-C15 127°; C13-O14-C15-C16 -31°; C17-C18-C19-N20 -164°; C3 on C5 axial; C13 on C5 equatorial; C11 on C10 axial | 5.9 |
| 5 | C1-O2-C3-O4 2°; O2-C3-C5-C6 -59°; C12-C13-O14-C15 141°; C13-O14-C15-C16 -40°; C17-C18-C19-N20 -20°; C3 on C5 axial; C13 on C5 equatorial; C11 on C10 axial | 6.8 |

### COC(=O)[C@]12CCCC[C@@H]1CC[C@@H]2Oc1ccc(C(N)=O)cc1

| conformer | shape | relative energy (kJ/mol) |
| --- | --- | --- |
| 1 | C1-O2-C3-O4 3°; O2-C3-C5-C6 -38°; C12-C13-O14-C15 163°; C13-O14-C15-C16 -12°; C17-C18-C19-N20 -165°; C3 on C5 axial; C13 on C5 equatorial; C11 on C10 equatorial | 0.0 |
| 2 | C1-O2-C3-O4 3°; O2-C3-C5-C6 -38°; C12-C13-O14-C15 163°; C13-O14-C15-C16 168°; C17-C18-C19-N20 163°; C3 on C5 axial; C13 on C5 equatorial; C11 on C10 equatorial | 0.4 |
| 3 | C1-O2-C3-O4 2°; O2-C3-C5-C6 -28°; C12-C13-O14-C15 75°; C13-O14-C15-C16 -178°; C17-C18-C19-N20 -164°; C3 on C5 axial; C13 on C5 equatorial; C11 on C10 equatorial | 0.4 |
| 4 | C1-O2-C3-O4 -2°; O2-C3-C5-C6 160°; C12-C13-O14-C15 159°; C13-O14-C15-C16 -10°; C17-C18-C19-N20 17°; C3 on C5 axial; C13 on C5 equatorial; C11 on C10 equatorial | 6.5 |